Tautomeric equilibria, computed (gas phase, 298.15 K, from a machine-learned potential, ±0.5 kcal/mol)

tautomer A: tautomer B; ΔH (A to B) (kcal/mol); ΔG (A to B) (kcal/mol)
C=C(COC=CO)[N+](=O)[O-]: C=C(COCC=O)[N+](=O)[O-]; -4.5; -4.6